## Calculated heats of reaction (isolated molecules, 298.15 K, ±0.6 kcal/mol)

reaction,type,heat of reaction (kcal/mol),ΔG (kcal/mol)
C=CC1CCCC1=O + Br (hydrogen bromide) = CC(Br)C1CCCC1=O,addition of hydrogen bromide to the C=C bond,-20.0,-9.1
C=CC1CCCC1=O + Br (hydrogen bromide) = O=C1CCCC1CCBr,addition of hydrogen bromide to the C=C bond,-17.9,-7.2
C=CC1CCCC1=O + [H][H] (hydrogen) = CCC1CCCC1=O,hydrogenation of the C=C bond,-30.7,-22.2
C=CC1CCCC1=O + [H][H] (hydrogen) = C=CC1CCCC1O,hydrogenation of the C=O bond,-12.9,-4.7
FC(F)CSC[SiH3] + C (methane) = CC(F)F + CSC[SiH3],exchange of groups with methane,1.5,-0.9
FC(F)CSC[SiH3] + ClCl (chlorine) = FC(F)CSC([SiH3])Cl + Cl (hydrogen chloride),chlorination of a saturated carbon,-27.3,-26.5
FC(F)CSC[SiH3] + ClCl (chlorine) = FC(F)(Cl)CSC[SiH3] + Cl (hydrogen chloride),chlorination of a saturated carbon,-29.0,-28.1
FC(F)CSC[SiH3] + OO (hydrogen peroxide) = O=S(C[SiH3])CC(F)F + O (water),oxidation of the sulfur atom with hydrogen peroxide,-50.4,-48.6
CSCCc1cccc(N(C)C)c1 + ClCl (chlorine) = CSC(Cl)Cc1cccc(N(C)C)c1 + Cl (hydrogen chloride),chlorination of a saturated carbon,-29.7,-29.3
CSCCc1cccc(N(C)C)c1 + C (methane) = CCSC + Cc1cccc(N(C)C)c1,exchange of groups with methane,4.0,0.3
CSCCc1cccc(N(C)C)c1 + O[N+](=O)[O-] (nitric acid) = CSCCc1cc(N(C)C)cc([N+](=O)[O-])c1 + O (water),nitration of the aromatic ring with nitric acid,-32.0,-30.7
CSCCc1cccc(N(C)C)c1 + O[N+](=O)[O-] (nitric acid) = CSCCc1ccc([N+](=O)[O-])c(N(C)C)c1 + O (water),nitration of the aromatic ring with nitric acid,-23.9,-22.6
CC(Cc1ccccc1)C(F)(F)F + ClCl (chlorine) = CC(Cl)(Cc1ccccc1)C(F)(F)F + Cl (hydrogen chloride),chlorination of a saturated carbon,-27.0,-25.6
CC(Cc1ccccc1)C(F)(F)F + ClCl (chlorine) = CC(Cc1ccc(Cl)cc1)C(F)(F)F + Cl (hydrogen chloride),chlorination of the aromatic ring,-29.2,-28.6
CC(Cc1ccccc1)C(F)(F)F + C (methane) = CC(F)(F)F + CCCc1ccccc1,exchange of groups with methane,3.5,1.3
CC(Cc1ccccc1)C(F)(F)F + ClCl (chlorine) = CC(Cc1cccc(Cl)c1)C(F)(F)F + Cl (hydrogen chloride),chlorination of the aromatic ring,-29.4,-28.6
O=CC1CC(=O)N(Br)C1 + OO (hydrogen peroxide) = O=C(O)C1CC(=O)N(Br)C1 + O (water),oxidation of the C(=O)-H group with hydrogen peroxide,-88.6,-87.1
O=CC1CC(=O)N(Br)C1 + C#N (hydrogen cyanide) = N#CC(O)C1CC(=O)N(Br)C1,addition of hydrogen cyanide to the carbonyl group,-14.1,-2.9
O=CC1CC(=O)N(Br)C1 + ClCl (chlorine) = O=CC1CN(Br)C(=O)C1Cl + Cl (hydrogen chloride),chlorination of a saturated carbon,-25.4,-24.8
O=CC1CC(=O)N(Br)C1 + ClCl (chlorine) = O=CC1CC(=O)N(Br)C1Cl + Cl (hydrogen chloride),chlorination of a saturated carbon,-31.2,-30.5